Geometry, calculated (gas phase, Å, at the energy minimum)

37
C12H14Br2N4O5
C -0.1721 -1.3914 0.4733
H -4.1341 -0.8376 -0.7311
Br 2.3339 -2.6780 0.3898
C -3.0007 -1.3698 1.5370
C -3.2935 -2.6187 -2.1359
H 6.1769 3.6967 0.6433
N 0.8129 1.1615 0.4057
H 5.6746 2.9764 2.1920
H -1.7842 1.2033 -3.3208
H -0.5987 -2.3822 0.5132
C -2.4884 -0.3537 0.5359
O -2.3453 -1.2823 2.7070
O -2.4228 -1.8187 -1.3483
H -3.6849 -2.0533 -2.9846
H 5.3360 1.5271 0.1053
C 5.3339 3.3112 1.2091
H -4.1212 -2.9851 -1.5269
C -3.0626 -0.6654 -0.8465
C 1.1852 -1.2003 0.3839
O 3.8263 -0.0883 -0.5717
C 3.0775 0.5143 0.1605
N -0.4993 0.9846 0.4847
C 3.5428 1.7214 0.9313
H -1.4483 -0.4261 -2.7979
C 1.6424 0.1230 0.3399
H -2.8679 0.6240 0.8422
H 4.6128 4.1143 1.3476
N -2.0074 0.4056 -2.7545
O -3.5463 1.5625 -1.5439
O -3.9011 -2.1416 1.3429
Br 3.6807 0.7635 2.8248
H 2.7770 2.4471 1.1682
C -0.9856 -0.2553 0.5091
H -2.7082 -3.4571 -2.5006
N 4.7118 2.2357 0.4646
C -2.8994 0.5562 -1.7522
H -2.7529 -1.9234 3.3037

Structure: CN[C@H](Br)C(=O)c1nnc([C@H](C(=O)O)[C@H](OC)C(N)=O)cc1Br

37
C12H14Br2N4O5
H 1.2227 -2.4905 -0.7321
H 1.7760 3.1080 4.5064
H -1.8687 -2.0673 1.2518
O 0.6425 -2.2393 -2.7119
H 0.0371 -0.2698 -2.5693
H -0.9030 -1.7397 -5.8869
C -1.6862 -2.9151 -1.2481
N 0.0115 0.2427 -0.3129
C -1.2085 -1.2240 1.1293
C -0.7895 -0.8067 -0.1389
H 1.0025 3.1082 1.6913
C 0.7535 1.3893 3.0417
N 1.7848 3.4849 3.5689
C -1.3176 -1.4429 -1.4071
O -2.3999 -1.2492 -3.9512
O 1.1350 0.9234 4.0885
H -2.8208 -2.6522 -2.7515
O -2.5809 -3.3642 -2.1322
H 2.4277 -2.8285 -1.9867
C -0.3834 -1.2795 -2.6202
H 2.7337 5.2563 4.0941
C 1.6279 -2.1582 -1.6884
N -0.4327 -1.5913 -5.0125
H 2.0065 -1.1393 -1.5944
C -1.1817 -1.3840 -3.9212
O -1.2111 -3.6364 -0.4138
H 0.9934 5.4333 3.7603
C 0.1127 0.5568 1.9726
H -2.2260 -0.8956 -1.6741
C -0.7431 -0.5250 2.2179
Br -1.1277 3.3935 3.0181
N 0.4541 0.9168 0.7390
Br -1.3227 -0.9985 3.9317
C 1.9138 4.9239 3.4644
H 0.5200 -1.8853 -4.8947
H 2.1396 5.1878 2.4331
C 0.9085 2.8573 2.7389

Structure: CN[C@H](Br)C(=O)c1nnc([C@H](C(=O)O)[C@@H](OC)C(N)=O)cc1Br